Computed reaction enthalpies from bond strengths (gas phase, 298.15 K, bond dissociation enthalpies in kcal/mol, ±0.6 kcal/mol)

CC(C)C1CCCC(C(=O)O)O1 + S (hydrogen sulfide) -> O=C(O)S + CC(C)C1CCCCO1: ΔH 5.7 kcal/mol
  broken: C-C in CC(C)C1CCCC(C(=O)O)O1 89.0, S-H in S (hydrogen sulfide) 90.9
  formed: C-S in O=C(O)S 78.1, C-H in CC(C)C1CCCCO1 96.1